Conformers of O=CC[C@H](CO)Oc1ccccc1, computed (isolated molecules, atoms numbered as in the SMILES, hydrogens last, ±0.4 kJ/mol)

conformer: shape, ΔE (kJ/mol)
1: O1-C2-C3-C4 -4°; C2-C3-C4-C5 -80°; C3-C4-C5-O6 -60°; C4-C5-O6-H20 -58°; C3-C4-O7-C8 -75°, 0.00
2: O1-C2-C3-C4 14°; C2-C3-C4-C5 -167°; C3-C4-C5-O6 -56°; C4-C5-O6-H20 -58°; C3-C4-O7-C8 -158°, 5.75
3: O1-C2-C3-C4 -82°; C2-C3-C4-C5 51°; C3-C4-C5-O6 48°; C4-C5-O6-H20 -81°; C3-C4-O7-C8 -78°; hydrogen bond O6-H···O1 2.13 Å, 5.86
4: O1-C2-C3-C4 -81°; C2-C3-C4-C5 51°; C3-C4-C5-O6 50°; C4-C5-O6-H20 -81°; C3-C4-O7-C8 -155°; hydrogen bond O6-H···O1 2.17 Å, 7.29
5: O1-C2-C3-C4 114°; C2-C3-C4-C5 -77°; C3-C4-C5-O6 177°; C4-C5-O6-H20 56°; C3-C4-O7-C8 -77°, 8.20